Geometry, computed (gas phase, Å, at the energy minimum):

CC/C(=N\C[C@H]1CO1)OC, C7H13NO2:

Rotational constants (GHz): 1.768, 0.975, 0.763

23
C7H13NO2
C 1.51 -1.50 -1.78
C 0.38 -1.47 -0.75
C -0.30 -0.13 -0.72
N -0.03 0.90 -0.03
C 1.04 0.82 0.95
C 0.54 0.45 2.32
C -0.86 0.58 2.71
O -0.30 -0.71 2.41
O -1.29 -0.09 -1.63
C -1.97 1.15 -1.75
H 1.97 -2.48 -1.81
H 1.13 -1.27 -2.77
H 2.28 -0.77 -1.53
H -0.37 -2.22 -1.00
H 0.75 -1.71 0.25
H 1.83 0.11 0.67
H 1.50 1.80 1.02
H 1.29 0.50 3.10
H -1.11 0.72 3.75
H -1.57 0.94 1.97
H -2.70 1.01 -2.54
H -1.27 1.95 -2.02
H -2.45 1.42 -0.82

CCCC(=O)NCNC(C)=O, C7H14N2O2:

Rotational constants (GHz): 1.528, 0.739, 0.611

25
C7H14N2O2
C -1.30 1.24 1.41
C -2.44 0.26 1.18
C -1.94 -1.17 0.97
C -1.08 -1.25 -0.27
O -1.49 -0.91 -1.37
N 0.19 -1.72 -0.10
C 1.12 -1.62 -1.20
N 1.47 -0.25 -1.52
C 2.20 0.46 -0.62
C 2.39 1.93 -0.93
O 2.68 -0.06 0.37
H -0.64 1.28 0.55
H -1.68 2.25 1.58
H -0.70 0.96 2.28
H -3.12 0.27 2.03
H -3.01 0.55 0.30
H -1.38 -1.51 1.84
H -2.78 -1.85 0.82
H 0.58 -1.72 0.82
H 0.67 -2.06 -2.08
H 2.02 -2.15 -0.93
H 0.87 0.24 -2.16
H 1.83 2.25 -1.80
H 2.09 2.51 -0.06
H 3.45 2.10 -1.10

CCc1nc(C(=O)OCO)[nH]c1CC(=O)c1ncncn1, C12H13N5O4:

Rotational constants (GHz): 0.387, 0.209, 0.147

34
C12H13N5O4
C -2.25 -1.96 2.98
C -1.50 -0.67 2.67
C -0.85 -0.71 1.33
N 0.21 -1.54 1.08
C 0.52 -1.33 -0.19
C 1.60 -1.92 -0.98
O 1.82 -1.56 -2.12
O 2.29 -2.85 -0.34
C 3.40 -3.38 -1.10
O 2.98 -4.12 -2.19
N -0.28 -0.40 -0.76
C -1.17 0.01 0.20
C -2.21 1.05 -0.05
C -1.72 2.42 0.36
O -2.18 3.04 1.28
C -0.58 3.02 -0.46
N 0.07 4.05 0.07
C 1.04 4.54 -0.70
N 1.37 4.10 -1.92
C 0.65 3.06 -2.33
N -0.33 2.47 -1.65
H -2.68 -1.93 3.98
H -1.57 -2.81 2.92
H -3.06 -2.12 2.27
H -0.73 -0.50 3.43
H -2.18 0.19 2.72
H 3.90 -4.04 -0.41
H 4.03 -2.54 -1.38
H 2.65 -3.49 -2.84
H -0.18 -0.03 -1.69
H -3.10 0.84 0.55
H -2.49 1.06 -1.10
H 1.60 5.38 -0.31
H 0.88 2.66 -3.31

CC(C)(C)c1ccnc(C[C@H]2CC[C@H]3NCC[C@H]3O2)c1, C17H26N2O:

Rotational constants (GHz): 0.503, 0.263, 0.208

46
C17H26N2O
C 1.56 -3.09 0.43
C 1.35 -2.17 1.64
C 2.23 -2.64 2.80
C -0.11 -2.27 2.07
C 1.73 -0.75 1.26
C 3.03 -0.45 0.84
C 3.34 0.85 0.48
N 2.47 1.86 0.48
C 1.22 1.59 0.88
C 0.23 2.71 0.82
C -0.74 2.59 -0.35
C -0.05 2.45 -1.69
C -1.08 2.24 -2.80
C -2.07 1.15 -2.44
N -1.49 -0.20 -2.47
C -2.44 -1.03 -1.71
C -3.22 -0.09 -0.76
C -2.62 1.28 -1.02
O -1.56 1.45 -0.08
C 0.83 0.31 1.28
H 0.93 -2.77 -0.41
H 2.60 -3.07 0.10
H 1.30 -4.11 0.69
H 1.97 -3.66 3.08
H 3.29 -2.63 2.52
H 2.11 -1.99 3.67
H -0.32 -1.66 2.95
H -0.34 -3.31 2.33
H -0.79 -1.97 1.28
H 3.79 -1.21 0.79
H 4.35 1.10 0.15
H -0.36 2.75 1.74
H 0.78 3.65 0.72
H -1.39 3.48 -0.36
H 0.65 1.61 -1.65
H 0.54 3.34 -1.89
H -0.59 2.00 -3.74
H -1.64 3.17 -2.95
H -2.91 1.16 -3.13
H -0.62 -0.17 -1.95
H -3.13 -1.51 -2.41
H -1.91 -1.82 -1.18
H -4.29 -0.09 -0.99
H -3.11 -0.35 0.29
H -3.33 2.11 -0.91
H -0.20 0.17 1.58

O=C(NC1CCC1)c1ncc2c(n1)C[C@H]1CCC[C@H]21, C15H19N3O:

Rotational constants (GHz): 1.408, 0.141, 0.132

38
C15H19N3O
O -0.08 -3.06 -1.26
C 0.03 -1.88 -1.52
N 0.08 -1.37 -2.77
C -0.01 -2.18 -3.95
C -1.07 -1.83 -5.02
C -0.05 -2.28 -6.08
C 1.07 -2.04 -5.04
C 0.12 -0.82 -0.44
N 0.22 0.45 -0.84
C 0.30 1.39 0.11
C 0.27 1.05 1.45
C 0.16 -0.32 1.75
N 0.09 -1.27 0.83
C 0.12 -0.54 3.24
C -0.35 0.84 3.69
C -0.14 1.52 5.03
C -0.30 3.03 4.67
C -0.21 3.14 3.12
C 0.38 1.80 2.74
H 0.17 -0.36 -2.84
H -0.11 -3.21 -3.62
H -1.23 -0.75 -5.06
H -2.03 -2.34 -4.96
H -0.01 -1.71 -7.01
H -0.15 -3.34 -6.31
H 1.92 -2.72 -5.01
H 1.43 -1.01 -5.09
H 0.37 2.42 -0.23
H -0.54 -1.37 3.51
H 1.12 -0.76 3.61
H -1.41 0.92 3.44
H 0.87 1.32 5.40
H -0.84 1.20 5.80
H -1.26 3.41 5.03
H 0.47 3.62 5.15
H 0.39 4.00 2.80
H -1.21 3.25 2.68
H 1.44 1.80 3.03

C=C[C@H](CC#N)C[C@H](C=C)OC(F)(F)F, C10H12F3NO:

Rotational constants (GHz): 0.781, 0.371, 0.349

27
C10H12F3NO
C -3.21 1.62 -0.73
C -2.56 0.87 0.16
C -1.35 0.05 -0.17
C -1.62 -1.44 0.14
C -1.74 -1.69 1.57
N -1.80 -1.84 2.72
C -0.14 0.59 0.59
C 1.18 -0.10 0.28
C 2.28 0.44 1.14
C 3.34 1.11 0.70
O 1.46 0.13 -1.12
C 1.90 -0.91 -1.82
F 2.19 -0.51 -3.04
F 0.97 -1.89 -1.92
F 2.98 -1.49 -1.29
H -4.07 2.21 -0.45
H -2.89 1.67 -1.77
H -2.89 0.85 1.19
H -1.16 0.12 -1.24
H -2.55 -1.75 -0.35
H -0.83 -2.07 -0.26
H -0.31 0.52 1.66
H -0.02 1.65 0.35
H 1.09 -1.18 0.44
H 2.15 0.26 2.20
H 4.08 1.48 1.39
H 3.49 1.30 -0.36